## Geometry (computed, gas phase, Å, at the energy minimum)

### CC[C@@H](C#N)COc1nnsc1C#CBr, C9H8BrN3OS

23
C9H8BrN3OS
C -0.9756 -3.2677 -1.2027
C -1.1419 -1.7831 -1.4856
C -0.2224 -0.9070 -0.6276
C 1.1863 -1.2456 -0.8559
N 2.2883 -1.5280 -1.0631
C -0.4650 0.5673 -0.9316
O 0.3477 1.4318 -0.1363
C -0.0327 1.6048 1.1327
N -1.1414 1.0206 1.6438
N -1.3534 1.3186 2.8910
S -0.1850 2.3357 3.4874
C 0.6692 2.4018 2.0225
C 1.8505 3.1293 1.7889
C 2.8675 3.7489 1.5834
Br 4.3718 4.6566 1.2703
H 0.0389 -3.5965 -1.4230
H -1.6609 -3.8532 -1.8121
H -1.1831 -3.4882 -0.1558
H -2.1682 -1.4748 -1.2807
H -0.9459 -1.5758 -2.5395
H -0.4432 -1.0859 0.4262
H -0.1841 0.7938 -1.9568
H -1.5177 0.7966 -0.7754

Rotational constants (GHz): 0.565, 0.175, 0.141

### CN(c1ccnc(CO)c1)c1ncns1, C9H10N4OS

25
C9H10N4OS
C -0.1740 -1.7696 -2.1739
N -0.5538 -0.8450 -1.1097
C 0.4442 -0.2828 -0.3043
C 1.7505 -0.1472 -0.7906
C 2.7083 0.4143 0.0321
N 2.4656 0.8414 1.2768
C 1.2277 0.6958 1.7405
C 0.9926 1.1634 3.1576
O 2.1586 1.6679 3.7473
C 0.1919 0.1356 0.9973
C -1.8314 -0.3580 -1.1445
N -2.7202 -0.8060 -2.0027
C -3.8710 -0.0955 -1.8404
N -3.9512 0.8528 -0.9442
S -2.4852 0.9285 -0.1772
H 0.6895 -2.3384 -1.8428
H -1.0064 -2.4379 -2.3607
H 0.0605 -1.2422 -3.0997
H 2.0123 -0.4491 -1.7925
H 3.7218 0.5397 -0.3252
H 0.2146 1.9328 3.1479
H 0.6115 0.3229 3.7454
H 2.8439 1.6001 3.0677
H -0.7754 -0.0049 1.4578
H -4.7250 -0.3185 -2.4619

Rotational constants (GHz): 1.055, 0.335, 0.265

### C[C@@H]1[C@@H](C#N)[C@H]([Si](C)(C)C)C[C@@H](OC(F)(F)F)N[C@H]1Cl, C12H20ClF3N2OSi

40
C12H20ClF3N2OSi
C -0.2903 1.8912 -2.6432
C 0.4681 2.0185 -1.3232
C 1.1435 0.6759 -0.9107
C 2.5114 0.9553 -0.4533
N 3.5945 1.1873 -0.1208
C 0.4241 -0.2225 0.1187
Si 1.0928 -2.0059 0.1543
C 0.3757 -2.8402 1.6637
C 0.5017 -2.8628 -1.4026
C 2.9520 -2.0955 0.2332
C -1.0908 -0.2969 -0.1211
C -1.9027 0.8229 0.4976
O -1.5999 0.7524 1.9328
C -2.6002 1.0767 2.7487
F -3.6356 0.2263 2.6605
F -3.1077 2.2973 2.4953
F -2.1631 1.0624 3.9926
N -1.6933 2.1129 -0.0621
C -0.4156 2.6947 -0.2793
Cl 0.5644 2.9875 1.2424
H 0.3890 1.5635 -3.4293
H -1.1138 1.1848 -2.5788
H -0.7063 2.8540 -2.9384
H 1.2807 2.7277 -1.4877
H 1.2572 0.1107 -1.8420
H 0.5895 0.1990 1.1130
H 0.6716 -2.3137 2.5719
H 0.7494 -3.8628 1.7371
H -0.7130 -2.8897 1.6476
H -0.5865 -2.9167 -1.4536
H 0.8829 -3.8845 -1.4398
H 0.8548 -2.3540 -2.3018
H 3.2457 -3.1405 0.3531
H 3.4297 -1.7164 -0.6697
H 3.3539 -1.5316 1.0744
H -1.3182 -0.3459 -1.1858
H -1.4891 -1.2119 0.3198
H -2.9641 0.6017 0.3923
H -2.3364 2.7845 0.3268
H -0.6064 3.7042 -0.6327

Rotational constants (GHz): 0.360, 0.229, 0.183

### C[C@@H]1[C@H](C#N)[C@@H]([Si](C)(C)C)C[C@@H](OC(F)(F)F)N[C@@H]1Cl, C12H20ClF3N2OSi

40
C12H20ClF3N2OSi
C -1.0565 1.8878 -2.3119
C -0.5256 0.4626 -2.3256
C -1.0255 -0.3718 -1.1147
C -2.4931 -0.3489 -1.1551
N -3.6479 -0.3324 -1.2203
C -0.4504 -0.0001 0.2782
Si -1.4482 -0.6939 1.7562
C -2.9665 0.3405 2.0732
C -1.8819 -2.4802 1.4264
C -0.3708 -0.5851 3.2839
C 1.0142 -0.4660 0.3595
C 2.0457 0.5085 -0.1915
O 3.2264 -0.3444 -0.4419
C 4.4069 0.2451 -0.2536
F 4.5455 1.3757 -0.9681
F 4.6092 0.5905 1.0262
F 5.3670 -0.5874 -0.6110
N 1.6073 1.2057 -1.3389
C 0.9998 0.4094 -2.3855
Cl 1.5629 1.0221 -3.9674
H -0.6834 2.4373 -3.1736
H -0.7410 2.4147 -1.4139
H -2.1438 1.8856 -2.3552
H -0.8954 -0.0457 -3.2193
H -0.7532 -1.4165 -1.2982
H -0.4844 1.0890 0.3893
H -3.6922 0.2908 1.2646
H -2.6938 1.3867 2.2245
H -3.4524 -0.0052 2.9877
H -2.3659 -2.9181 2.3010
H -2.5684 -2.5837 0.5857
H -0.9894 -3.0730 1.2167
H 0.0920 0.3986 3.3844
H -0.9897 -0.7441 4.1687
H 0.4207 -1.3344 3.3016
H 1.1286 -1.4095 -0.1796
H 1.3130 -0.6769 1.3844
H 2.3373 1.2409 0.5591
H 2.2953 1.8503 -1.6944
H 1.3476 -0.6243 -2.3516

Rotational constants (GHz): 0.368, 0.194, 0.140

### C[C@@H]1[C@H](C#N)[C@@H]([Si](C)(C)C)C[C@@H](OC(F)(F)F)N[C@H]1Cl, C12H20ClF3N2OSi

40
C12H20ClF3N2OSi
C 3.2057 -1.1185 0.5743
C 1.9596 -0.2465 0.4729
C 0.9327 -0.8898 -0.4865
C 1.4898 -0.9666 -1.8411
N 1.9306 -1.0038 -2.9103
C -0.4878 -0.2417 -0.5381
Si -1.8325 -1.5748 -0.5327
C -1.8401 -2.4083 1.1407
C -3.4838 -0.7667 -0.8567
C -1.4523 -2.8135 -1.8751
C -0.6980 0.7926 0.5658
C 0.0253 2.1043 0.2803
O 0.1425 2.7582 1.5818
C 0.0777 4.0908 1.5641
F 0.9528 4.6470 0.7113
F 0.3280 4.5491 2.7747
F -1.1332 4.5363 1.1911
N 1.2547 1.9582 -0.4197
C 2.3335 1.1684 0.0450
Cl 3.2606 1.9513 1.4309
H 3.6955 -1.2090 -0.3962
H 3.9137 -0.6928 1.2805
H 2.9409 -2.1189 0.9154
H 1.4988 -0.1975 1.4583
H 0.8466 -1.9256 -0.1412
H -0.5768 0.2818 -1.4945
H -2.5944 -3.1959 1.1727
H -0.8787 -2.8707 1.3721
H -2.0703 -1.6992 1.9377
H -4.2697 -1.5202 -0.9271
H -3.7654 -0.0745 -0.0626
H -3.4724 -0.2138 -1.7974
H -2.2265 -3.5817 -1.9118
H -1.4104 -2.3333 -2.8538
H -0.4976 -3.3173 -1.7169
H -1.7564 1.0349 0.6708
H -0.3851 0.4152 1.5381
H -0.6038 2.7367 -0.3454
H 1.5716 2.8263 -0.8217
H 3.0746 1.1294 -0.7497

Rotational constants (GHz): 0.382, 0.197, 0.153

### O=C(O)C[C@H]1C=C[C@@H](C2CCC2)C=C1, C12H16O2

30
C12H16O2
O -4.4173 -1.2739 0.4696
C -4.0078 -0.1668 0.7020
O -4.5558 0.6232 1.6492
C -2.8774 0.5259 -0.0071
C -2.0319 -0.4214 -0.8648
C -1.1099 0.3803 -1.7349
C 0.2197 0.3144 -1.6703
C 0.9661 -0.5645 -0.7135
C 1.8177 0.2763 0.2342
C 2.9831 1.1066 -0.3503
C 3.8032 0.7533 0.9097
C 2.8449 -0.4350 1.1444
C 0.0458 -1.4634 0.0548
C -1.2848 -1.4018 -0.0082
H -5.2866 0.1200 2.0300
H -2.2596 1.0393 0.7301
H -3.3285 1.3031 -0.6297
H -2.7312 -0.9765 -1.4983
H -1.5766 1.0555 -2.4438
H 0.8156 0.9370 -2.3280
H 1.6675 -1.1872 -1.2852
H 1.1637 0.9152 0.8329
H 2.8046 2.1567 -0.5712
H 3.3934 0.6192 -1.2367
H 4.8613 0.5367 0.7839
H 3.6854 1.5122 1.6815
H 2.5516 -0.6660 2.1659
H 3.2175 -1.3420 0.6653
H 0.5119 -2.1937 0.7068
H -1.8856 -2.0828 0.5818

Rotational constants (GHz): 1.541, 0.305, 0.294